Reaction thermochemistry, calculated (isolated molecules, 298.15 K, from a machine-learned potential, ±0.03 eV):

reaction,reaction enthalpy (eV)
COCC(=O)NCO + ClCl = O=C(COCCl)NCO + Cl,-1.346